## Heats of reaction, calculated (gas phase, 298.15 K, machine-learned potential, ±3 kJ/mol)

reaction	type	heat of reaction (kJ/mol)	ΔG (kJ/mol)
O=C1C(F)CCC1c1ccccc1 + [H][H] (hydrogen) ⇌ OC1C(F)CCC1c1ccccc1	hydrogenation of the C=O bond	-80.8	-44.6
O=C1C(F)CCC1c1ccccc1 + C#N (hydrogen cyanide) ⇌ N#CC1(O)C(F)CCC1c1ccccc1	addition of hydrogen cyanide to the carbonyl group	-64.9	-17.2
O=C1C(F)CCC1c1ccccc1 + O[N+](=O)[O-] (nitric acid) ⇌ O=C1C(F)CCC1c1ccccc1[N+](=O)[O-] + O (water)	nitration of the aromatic ring with nitric acid	-122.3	-113.2
O=C1C(F)CCC1c1ccccc1 + ClCl (chlorine) ⇌ O=C1C(c2ccccc2)CCC1(F)Cl + Cl (hydrogen chloride)	chlorination of a saturated carbon	-131.9	-127.8
FC(F)(F)C1CN(C(F)(F)F)CCO1 + ClCl (chlorine) ⇌ FC(F)(F)C1OCCN(C(F)(F)F)C1Cl + Cl (hydrogen chloride)	chlorination of a saturated carbon	-96.0	-92.9
FC(F)(F)C1CN(C(F)(F)F)CCO1 + ClCl (chlorine) ⇌ FC(F)(F)C1CN(C(F)(F)F)CC(Cl)O1 + Cl (hydrogen chloride)	chlorination of a saturated carbon	-128.4	-125.8
FC(F)(F)C1CN(C(F)(F)F)CCO1 + C (methane) ⇌ CC1CN(C(F)(F)F)CCO1 + FC(F)F (fluoroform)	exchange of groups with methane	12.6	5.0
COCCC(C)C(F)(F)F + C (methane) ⇌ CC(C)C(F)(F)F + CCOC	exchange of groups with methane	9.4	-0.2
COCCC(C)C(F)(F)F + ClCl (chlorine) ⇌ COCCC(C)(Cl)C(F)(F)F + Cl (hydrogen chloride)	chlorination of a saturated carbon	-112.2	-107.6
COCCC(C)C(F)(F)F + C (methane) ⇌ CCC(F)(F)F + CCCOC	exchange of groups with methane	15.6	4.6
COCCC(C)C(F)(F)F + ClCl (chlorine) ⇌ COCC(Cl)C(C)C(F)(F)F + Cl (hydrogen chloride)	chlorination of a saturated carbon	-115.5	-112.5
CC(C)CC(C)(C)C + C (methane) ⇌ CC (ethane) + CCCC(C)(C)C	exchange of groups with methane	8.9	2.7
CC(C)CC(C)(C)C + ClCl (chlorine) ⇌ CC(CCl)CC(C)(C)C + Cl (hydrogen chloride)	chlorination of a saturated carbon	-123.1	-120.9
CC(C)CC(C)(C)C + ClCl (chlorine) ⇌ CC(C)(C)CC(C)(C)Cl + Cl (hydrogen chloride)	chlorination of a saturated carbon	-130.4	-124.5
CC(C)CC(C)(C)C + C (methane) ⇌ CC(C)C (isobutane) + CCC(C)C	exchange of groups with methane	10.1	1.1